Conformers (calculated, gas phase, atoms numbered as in the SMILES, hydrogens last, ±0.4 kJ/mol):

**CC(=O)Nc1cc(C#N)cc(N(C)[C@H]2CC[C@H](N)N[C@H]2F)c1**

conformer,shape,energy above the lowest (kJ/mol)
1,C1-C2-N4-C5 177°; C2-N4-C5-C6 -177°; C10-C11-N12-C13 14°; C11-N12-C14-C15 144°; C16-C17-N18-H38 68°; N12 on C14 equatorial; N18 on C17 equatorial; F21 on C20 axial,0.0
2,C1-C2-N4-C5 -179°; C2-N4-C5-C6 179°; C10-C11-N12-C13 -170°; C11-N12-C14-C15 161°; C16-C17-N18-H38 -70°; N12 on C14 equatorial; N18 on C17 equatorial; F21 on C20 axial,0.2
3,C1-C2-N4-C5 -178°; C2-N4-C5-C6 2°; C10-C11-N12-C13 -170°; C11-N12-C14-C15 161°; C16-C17-N18-H38 -51°; N12 on C14 equatorial; N18 on C17 equatorial; F21 on C20 axial,5.4
4,C1-C2-N4-C5 -179°; C2-N4-C5-C6 -174°; C10-C11-N12-C13 15°; C11-N12-C14-C15 154°; C16-C17-N18-H38 173°; N12 on C14 equatorial; N18 on C17 equatorial; F21 on C20 axial,16.8
5,C1-C2-N4-C5 177°; C2-N4-C5-C6 -179°; C10-C11-N12-C13 -135°; C11-N12-C14-C15 -176°; C16-C17-N18-H38 -50°; N12 on C14 equatorial; N18 on C17 equatorial; F21 on C20 axial,19.8

**CC(=O)Nc1cc(C#N)cc(N(C)[C@H]2CC[C@H](N)N[C@@H]2F)c1**

conformer,shape,energy above the lowest (kJ/mol)
1,C1-C2-N4-C5 -174°; C2-N4-C5-C6 162°; C10-C11-N12-C13 -10°; C11-N12-C14-C15 -68°; C16-C17-N18-H38 -177°,0.0
2,C1-C2-N4-C5 -178°; C2-N4-C5-C6 162°; C10-C11-N12-C13 -9°; C11-N12-C14-C15 -70°; C16-C17-N18-H38 65°,0.0
3,C1-C2-N4-C5 -177°; C2-N4-C5-C6 -3°; C10-C11-N12-C13 -145°; C11-N12-C14-C15 -75°; C16-C17-N18-H38 58°; N12 on C14 equatorial; N18 on C17 equatorial; F21 on C20 equatorial,3.6
4,C1-C2-N4-C5 0°; C2-N4-C5-C6 135°; C10-C11-N12-C13 -167°; C11-N12-C14-C15 122°; C16-C17-N18-H38 -174°; N12 on C14 equatorial; N18 on C17 equatorial; F21 on C20 equatorial,9.9
5,C1-C2-N4-C5 -177°; C2-N4-C5-C6 -3°; C10-C11-N12-C13 -74°; C11-N12-C14-C15 48°; C16-C17-N18-H38 -62°; N12 on C14 axial; N18 on C17 axial; F21 on C20 axial,14.7

**CC(=O)Nc1cc(C(=O)C[C@H]2C[C@@H]3N[C@H]3CN2)sn1**

conformer,shape,energy above the lowest (kJ/mol)
1,C1-C2-N4-C5 178°; C2-N4-C5-C6 0°; C6-C7-C8-O9 -180°; C7-C8-C10-C11 -171°; C8-C10-C11-C12 64°,0.0
2,C1-C2-N4-C5 -177°; C2-N4-C5-C6 -2°; C6-C7-C8-O9 -180°; C7-C8-C10-C11 -175°; C8-C10-C11-C12 64°,0.0
3,C1-C2-N4-C5 177°; C2-N4-C5-C6 -1°; C6-C7-C8-O9 -176°; C7-C8-C10-C11 77°; C8-C10-C11-C12 60°,1.1
4,C1-C2-N4-C5 -176°; C2-N4-C5-C6 -4°; C6-C7-C8-O9 -178°; C7-C8-C10-C11 75°; C8-C10-C11-C12 58°,1.2
5,C1-C2-N4-C5 180°; C2-N4-C5-C6 7°; C6-C7-C8-O9 176°; C7-C8-C10-C11 -101°; C8-C10-C11-C12 -70°,1.6